**Geometry (computed, gas phase, Å, at the energy minimum)**

17
C6H7BrF2O
C -0.2941 1.1649 0.3421
Br -2.5355 -2.2725 -2.4386
H -1.7598 -1.0602 -0.3644
C 1.9625 0.2248 0.8739
F 2.4998 1.3500 0.3499
C -0.1128 -1.0755 -1.7428
H -0.0521 1.9624 -0.3482
H 0.1537 -0.8746 0.8372
H 0.2261 -1.3641 -2.7264
O 0.8713 -0.4434 -1.0562
H -1.8812 2.1846 1.2740
C -1.3456 -1.3442 -1.3151
F 1.8357 0.4137 2.2086
C -1.2859 1.2856 1.2196
H 2.6499 -0.5999 0.6949
C 0.5899 -0.0413 0.2770
H -1.5220 0.4897 1.9145

Structure: C=C[C@@H](O/C=C/Br)C(F)F

17
C6H7BrF2O
Br 2.0593 1.4639 -2.7413
C 0.2914 -1.4351 1.1352
F -2.4460 0.5631 -0.2655
H -1.7505 -1.2330 -0.7723
C -1.7904 -0.5704 0.0905
H -0.2190 -1.9551 1.9348
H 1.9106 -2.7615 1.0754
H -0.3942 2.2313 0.0912
C 0.2547 1.6944 -0.5883
F -2.5137 -1.1591 1.0750
H 1.9644 -1.3605 -0.1384
O 0.3387 0.3506 -0.4369
H 0.8662 3.4108 -1.6392
H -0.5489 0.5095 1.4279
C 1.4532 -1.8759 0.6609
C 0.9340 2.3434 -1.5286
C -0.4099 -0.2163 0.6196

Structure: C=C[C@@H](O/C=C\Br)C(F)F

21
C8H11BrO
C -0.8467 -1.0328 0.7521
H -2.4432 -0.6291 -0.5605
C 0.1432 -0.0733 0.1634
C 1.0594 -1.1795 -1.9712
H 0.1236 -0.9040 -2.4355
H 1.4664 -2.1224 -2.3005
H 1.8122 -1.4783 0.0900
H 0.6110 2.2652 2.4647
O 0.7600 0.7194 1.1855
Br -2.0162 3.5236 2.3285
C -1.2276 2.0520 1.4549
C -2.0739 -1.2157 0.2717
H 1.7193 0.9390 -1.8316
H 3.0736 -0.2697 -1.6991
C 1.2576 -0.7929 -0.5363
C 0.0327 1.7169 1.7350
H -1.8837 1.5421 0.7736
H -2.7408 -1.9545 0.6904
C 2.0162 -0.0760 -1.6123
H -0.4862 -1.6215 1.5880
H -0.3569 0.5913 -0.5508

Structure: C=C[C@@H](O/C=C/Br)C1CC1

27
C12H10BrF3O
H 0.5984 1.6457 2.4879
H 1.5042 -0.3544 1.3383
F -1.1963 3.2518 2.9572
C 0.7252 -1.3995 -1.0422
H -0.0526 -1.8371 -1.6801
H -2.2270 2.1849 -0.6820
C -0.8999 0.5069 -0.8799
C 0.2262 -3.1469 0.4878
F -2.6908 3.4496 1.4164
C -0.8632 2.0381 0.9681
C -1.4079 1.6328 -0.2449
C 0.6919 0.2065 0.8983
O 1.1770 -2.4147 -0.1427
H -1.3250 0.1836 -1.8216
F -0.7658 4.3776 1.1755
H 3.2238 0.3145 -2.7788
H -1.6048 -2.1966 -0.1161
H 2.3924 -1.9251 -2.3503
C -1.0943 -2.9748 0.4235
C 0.1509 -0.2101 -0.3147
C 2.3728 0.1619 -2.1317
C 1.9141 -1.0648 -1.8982
H 0.6686 -3.9324 1.0825
C -1.3825 3.2773 1.6342
Br -2.2367 -4.1389 1.3622
H 1.9159 1.0369 -1.6908
C 0.1853 1.3273 1.5423

Structure: C=C[C@@H](O/C=C/Br)c1ccc(C(F)(F)F)cc1